Vibrations (calculated, gas phase, harmonic)

**O[C@H](c1cccc2cnccc12)[C@H]1CCNCO1, C14H16N2O2**

Vibrational wavenumbers, cm⁻¹: 41, 49, 57, 126, 142, 175, 190, 218, 256, 278, 313, 347, 388, 401, 441, 455, 476, 486, 493, 508, 526, 579, 590, 636, 651, 674, 749, 773, 807, 810, 826, 852, 855, 896, 905, 929, 940, 956, 991, 998, 1005, 1025, 1047, 1055, 1068, 1078, 1107, 1117, 1135, 1165, 1180, 1191, 1204, 1238, 1241, 1255, 1274, 1279, 1294, 1308, 1352, 1354, 1361, 1377, 1392, 1405, 1410, 1414, 1418, 1450, 1464, 1476, 1495, 1495, 1505, 1509, 1530, 1619, 1636, 1667, 2984, 3002, 3017, 3029, 3037, 3091, 3106, 3139, 3144, 3173, 3181, 3186, 3204, 3238, 3522, 3784
Zero-point energy: 749.0 kJ/mol
Entropy at 298.15 K (vibrations below 60 cm^-1 counted as 60): 500.2 J/(mol K)
Rotational constants (GHz): 0.752, 0.271, 0.246

**O[C@H](c1cccc2cnccc12)[C@@H]1CCNCO1, C14H16N2O2**

Vibrational wavenumbers, cm⁻¹: 43, 45, 54, 126, 137, 171, 190, 217, 256, 277, 297, 318, 349, 396, 406, 448, 463, 470, 489, 508, 530, 556, 580, 619, 664, 672, 772, 776, 797, 809, 822, 837, 871, 884, 923, 933, 941, 957, 989, 992, 997, 1025, 1059, 1077, 1084, 1103, 1107, 1127, 1143, 1148, 1168, 1181, 1207, 1224, 1238, 1254, 1264, 1274, 1292, 1314, 1333, 1348, 1356, 1365, 1379, 1394, 1412, 1422, 1435, 1443, 1463, 1473, 1479, 1493, 1510, 1524, 1532, 1620, 1633, 1667, 2906, 2942, 2968, 3034, 3054, 3096, 3119, 3122, 3143, 3178, 3186, 3188, 3204, 3226, 3540, 3835
Zero-point energy: 747.0 kJ/mol
Entropy at 298.15 K (vibrations below 60 cm^-1 counted as 60): 503.4 J/(mol K)
Rotational constants (GHz): 0.727, 0.293, 0.242

**O[C@H](c1cccc2ncccc12)[C@H]1Cc2nnsc2C1, C15H13N3OS**

Vibrational wavenumbers, cm⁻¹: 28, 39, 52, 79, 131, 168, 181, 198, 218, 232, 258, 292, 325, 352, 372, 418, 446, 465, 481, 509, 519, 532, 539, 582, 597, 635, 649, 666, 682, 716, 750, 763, 822, 826, 841, 847, 864, 904, 926, 932, 978, 998, 1006, 1010, 1029, 1038, 1054, 1081, 1083, 1103, 1122, 1164, 1166, 1171, 1186, 1209, 1227, 1249, 1254, 1273, 1280, 1289, 1314, 1332, 1343, 1356, 1381, 1399, 1411, 1425, 1432, 1453, 1488, 1495, 1503, 1528, 1542, 1617, 1642, 1658, 2984, 3036, 3044, 3073, 3112, 3122, 3164, 3170, 3196, 3202, 3214, 3229, 3830
Zero-point energy: 672.9 kJ/mol
Entropy at 298.15 K (vibrations below 60 cm^-1 counted as 60): 528.2 J/(mol K)
Rotational constants (GHz): 0.681, 0.162, 0.156

**O[C@H](c1ccccc1)[C@]12CCCC[C@H]1NC[C@H]1CCNC[C@@H]12, C19H28N2O**

Vibrational wavenumbers, cm⁻¹: 40, 64, 79, 96, 103, 135, 176, 180, 207, 218, 229, 239, 268, 310, 320, 347, 371, 382, 386, 408, 419, 425, 439, 474, 492, 510, 547, 559, 580, 603, 624, 631, 673, 716, 729, 759, 778, 793, 809, 830, 844, 863, 873, 875, 896, 909, 928, 938, 949, 966, 977, 987, 990, 1004, 1016, 1018, 1022, 1037, 1050, 1058, 1086, 1092, 1100, 1109, 1120, 1122, 1138, 1152, 1155, 1172, 1174, 1182, 1184, 1191, 1199, 1206, 1227, 1234, 1246, 1268, 1277, 1295, 1300, 1310, 1321, 1324, 1328, 1337, 1343, 1348, 1361, 1364, 1370, 1373, 1386, 1390, 1394, 1410, 1413, 1428, 1435, 1480, 1484, 1486, 1488, 1493, 1493, 1502, 1505, 1508, 1514, 1515, 1520, 1530, 1631, 1651, 2940, 2954, 2972, 2999, 3022, 3025, 3032, 3037, 3041, 3047, 3052, 3053, 3069, 3070, 3072, 3077, 3082, 3086, 3087, 3101, 3167, 3176, 3186, 3194, 3205, 3516, 3530, 3533
Zero-point energy: 1185.1 kJ/mol
Entropy at 298.15 K (vibrations below 60 cm^-1 counted as 60): 563.8 J/(mol K)
Rotational constants (GHz): 0.518, 0.207, 0.196